**Computed conformers (gas phase, atoms numbered as in the SMILES, hydrogens last, from a machine-learned potential, ±0.4 kJ/mol)**

CC(=O)N[C@@H]1CC(=O)N(N)C1:

conformer  shape                                                     energy above the lowest (kJ/mol)
1          C1-C2-N4-C5 -177°; C2-N4-C5-C6 -172°; C7-N9-N10-H19 12°   0.0
2          C1-C2-N4-C5 -180°; C2-N4-C5-C6 -169°; C7-N9-N10-H19 102°  2.5
3          C1-C2-N4-C5 175°; C2-N4-C5-C6 -80°; C7-N9-N10-H19 -12°    4.5
4          C1-C2-N4-C5 -179°; C2-N4-C5-C6 58°; C7-N9-N10-H19 -24°    5.6

N#C[C@@H](CCN)CCO:

conformer  shape                                                                                                                     energy above the lowest (kJ/mol)
1          C2-C3-C4-C5 -174°; C3-C4-C5-N6 56°; C4-C5-N6-H15 177°; C2-C3-C7-C8 124°; C3-C7-C8-O9 68°; hydrogen bond O9-H···N6 1.97 Å  0.0
2          C2-C3-C4-C5 -62°; C3-C4-C5-N6 -61°; C4-C5-N6-H15 168°; C2-C3-C7-C8 61°; C3-C7-C8-O9 62°                                   0.6
3          C2-C3-C4-C5 58°; C3-C4-C5-N6 67°; C4-C5-N6-H15 141°; C2-C3-C7-C8 178°; C3-C7-C8-O9 69°; hydrogen bond O9-H···N6 1.92 Å    4.2
4          C2-C3-C4-C5 -58°; C3-C4-C5-N6 -59°; C4-C5-N6-H15 171°; C2-C3-C7-C8 178°; C3-C7-C8-O9 -54°                                 6.0
5          C2-C3-C4-C5 -61°; C3-C4-C5-N6 -178°; C4-C5-N6-H15 175°; C2-C3-C7-C8 65°; C3-C7-C8-O9 60°                                  7.2

N[C@@](O)(CF)Cc1ccccc1:

conformer  shape                                                                                       energy above the lowest (kJ/mol)
1          H13-N1-C2-O3 54°; N1-C2-O3-H15 65°; N1-C2-C4-F5 -64°; N1-C2-C6-C7 55°; C2-C6-C7-C8 -97°     0.0
2          H13-N1-C2-O3 83°; N1-C2-O3-H15 27°; N1-C2-C4-F5 61°; N1-C2-C6-C7 48°; C2-C6-C7-C8 77°       0.8
3          H13-N1-C2-O3 -53°; N1-C2-O3-H15 168°; N1-C2-C4-F5 -174°; N1-C2-C6-C7 -68°; C2-C6-C7-C8 80°  3.8
4          H13-N1-C2-O3 -49°; N1-C2-O3-H15 -64°; N1-C2-C4-F5 66°; N1-C2-C6-C7 63°; C2-C6-C7-C8 87°     5.1
5          H13-N1-C2-O3 -49°; N1-C2-O3-H15 171°; N1-C2-C4-F5 -166°; N1-C2-C6-C7 176°; C2-C6-C7-C8 97°  6.5

N#Cn1cnnc1B(O)OC(=C/c1onnc1Cl)/C(O)=C/C(F)F:

conformer  shape                                                                                                                                 energy above the lowest (kJ/mol)
1          N6-C7-B8-O9 -179°; C7-B8-O9-H26 -180°; C7-B8-O10-C11 -9°; B8-O10-C11-C12 114°; C11-C12-C13-O14 143°; hydrogen bond O20-H···N6 2.12 Å  0.0
2          N6-C7-B8-O9 1°; C7-B8-O9-H26 -2°; C7-B8-O10-C11 -180°; B8-O10-C11-C12 41°; C11-C12-C13-O14 142°; hydrogen bond O20-H···N1 2.29 Å      0.2
3          N6-C7-B8-O9 -154°; C7-B8-O9-H26 0°; C7-B8-O10-C11 20°; B8-O10-C11-C12 74°; C11-C12-C13-O14 14°; hydrogen bond O20-H···N6 1.86 Å       10.4
4          N6-C7-B8-O9 -154°; C7-B8-O9-H26 -180°; C7-B8-O10-C11 21°; B8-O10-C11-C12 66°; C11-C12-C13-O14 -142°                                   15.4
5          N6-C7-B8-O9 -177°; C7-B8-O9-H26 1°; C7-B8-O10-C11 -170°; B8-O10-C11-C12 -117°; C11-C12-C13-O14 26°                                    20.3

N#Cn1cnnc1B(O)OC(=C/c1onnc1Cl)/C(O)=C\C(F)F:

conformer  shape                                                                                                                                 energy above the lowest (kJ/mol)
1          N6-C7-B8-O9 179°; C7-B8-O9-H26 176°; C7-B8-O10-C11 -13°; B8-O10-C11-C12 118°; C11-C12-C13-O14 144°; hydrogen bond O20-H···N6 2.09 Å   0.0
2          N6-C7-B8-O9 -7°; C7-B8-O9-H26 -1°; C7-B8-O10-C11 169°; B8-O10-C11-C12 119°; C11-C12-C13-O14 144°                                      0.1
3          N6-C7-B8-O9 -178°; C7-B8-O9-H26 176°; C7-B8-O10-C11 -17°; B8-O10-C11-C12 121°; C11-C12-C13-O14 -17°; hydrogen bond O20-H···N6 2.01 Å  0.6
4          N6-C7-B8-O9 -159°; C7-B8-O9-H26 -176°; C7-B8-O10-C11 10°; B8-O10-C11-C12 -123°; C11-C12-C13-O14 26°                                   19.4

N#Cn1cnnc1B(O)OC(=C\c1onnc1Cl)/C(O)=C/C(F)F:

conformer  shape                                                                                              energy above the lowest (kJ/mol)
1          N6-C7-B8-O9 2°; C7-B8-O9-H26 0°; C7-B8-O10-C11 -176°; B8-O10-C11-C12 62°; C11-C12-C13-O14 -141°    0.0
2          N6-C7-B8-O9 161°; C7-B8-O9-H26 177°; C7-B8-O10-C11 -17°; B8-O10-C11-C12 -64°; C11-C12-C13-O14 -1°  3.3
3          N6-C7-B8-O9 170°; C7-B8-O9-H26 4°; C7-B8-O10-C11 -173°; B8-O10-C11-C12 67°; C11-C12-C13-O14 0°     7.0
4          N6-C7-B8-O9 -2°; C7-B8-O9-H26 1°; C7-B8-O10-C11 -174°; B8-O10-C11-C12 -133°; C11-C12-C13-O14 6°    8.3